Electron affinities of radicals (computed, gas phase, 298.15 K, ±2 kJ/mol):

radical: anion; electron affinity (kJ/mol)
- [CH2]S(=O)(=O)C1CCCCC1C(=O)O: [CH2-]S(=O)(=O)C1CCCCC1C(=O)O; 258.8
- CS(=O)(=O)[C]1CCCCC1C(=O)O: CS(=O)(=O)[C-]1CCCCC1C(=O)O; 224.7
- CS(=O)(=O)C1CCCC[C]1C(=O)O: CS(=O)(=O)C1CCCC[C-]1C(=O)O; 230.4
- CS(=O)(=O)C1CCCCC1C([O])=O: CS(=O)(=O)C1CCCCC1C(=O)[O-]; 393.1
- [CH2]S(=O)(=O)C1CCCCC1C(N)=O: [CH2-]S(=O)(=O)C1CCCCC1C(N)=O; 243.7
- CS(=O)(=O)[C]1CCCCC1C(N)=O: CS(=O)(=O)[C-]1CCCCC1C(N)=O; 198.8
- CS(=O)(=O)C1CCCC[C]1C(N)=O: CS(=O)(=O)C1CCCC[C-]1C(N)=O; 194.4
- CS(=O)(=O)C1CCCCC1C([NH])=O: CS(=O)(=O)C1CCCCC1C([NH-])=O; 335.3
- [CH2]S(=O)(=O)C1CCCCC1C1CC1: [CH2-]S(=O)(=O)C1CCCCC1C1CC1; 218.5
- CS(=O)(=O)[C]1CCCCC1C1CC1: CS(=O)(=O)[C-]1CCCCC1C1CC1; 173.8
- [CH2]S(=O)(=O)C1CCCCC1C=O: [CH2-]S(=O)(=O)C1CCCCC1C=O; 241.3
- CS(=O)(=O)[C]1CCCCC1C=O: CS(=O)(=O)[C-]1CCCCC1C=O; 208.1
- CS(=O)(=O)C1CCCC[C]1C=O: CS(=O)(=O)C1CCCC[C-]1C=O; 236.3
- [CH2]S(=O)(=O)C1CCCCC1Cc1ccccc1: [CH2-]S(=O)(=O)C1CCCCC1Cc1ccccc1; 233.1
- CS(=O)(=O)[C]1CCCCC1Cc1ccccc1: CS(=O)(=O)[C-]1CCCCC1Cc1ccccc1; 181.4
- [CH2]S(=O)(=O)C1CCCCC1F: [CH2-]S(=O)(=O)C1CCCCC1F; 232.0
- CS(=O)(=O)[C]1CCCCC1F: CS(=O)(=O)[C-]1CCCCC1F; 229.7
- [CH2]S(=O)(=O)C1CCCCC1O: [CH2-]S(=O)(=O)C1CCCCC1O; 250.2
- CS(=O)(=O)[C]1CCCCC1O: CS(=O)(=O)[C-]1CCCCC1O; 202.4
- CS(=O)(=O)C1CCCCC1[O]: CS(=O)(=O)C1CCCCC1[O-]; 271.3
- [CH2]S(=O)(=O)C1CCCCC1S(C)(=O)=O: [CH2-]S(=O)(=O)C1CCCCC1S(C)(=O)=O; 261.0
- CS(=O)(=O)[C]1CCCCC1S(C)(=O)=O: CS(=O)(=O)[C-]1CCCCC1S(C)(=O)=O; 228.2
- [CH2]S(=O)(=O)C1CCCCC1[N+](=O)[O-]: [CH2-]S(=O)(=O)C1CCCCC1[N+](=O)[O-]; 257.8
- CS(=O)(=O)[C]1CCCCC1[N+](=O)[O-]: CS(=O)(=O)[C-]1CCCCC1[N+](=O)[O-]; 234.9
- CSC1CCCC[C]1C(=O)O: CSC1CCCC[C-]1C(=O)O; 186.5
- CSC1CCCCC1C([O])=O: CSC1CCCCC1C(=O)[O-]; 316.8